Bonds broken and formed, computed (isolated molecules, 298.15 K, bond dissociation enthalpies in kJ/mol, machine-learned potential, ±2 kJ/mol):

C#CCCOC(C)=N + hydrogen fluoride, F → fluoromethylacetylene, C#CCF + COC(C)=N
Broken: C-C in C#CCCOC(C)=N 326.8, F-H in hydrogen fluoride, F 570.3
Formed: C-F in fluoromethylacetylene, C#CCF 407.9, C-H in COC(C)=N 414.7
ΔH = 897.1 - 822.6 = 74.5 kJ/mol

C#CCOC(=N)Cc1ccc(Cl)cc1 + hydrogen chloride, Cl → C#CCOC(=N)Cc1ccc(Cl)c(Cl)c1 + hydrogen, [H][H]
Broken: C-H in C#CCOC(=N)Cc1ccc(Cl)cc1 466.0, Cl-H in hydrogen chloride, Cl 431.1
Formed: C-Cl in C#CCOC(=N)Cc1ccc(Cl)c(Cl)c1 403.3, H-H in hydrogen, [H][H] 435.4
ΔH = 897.1 - 838.7 = 58.4 kJ/mol

C=C(C)COC(=N)CC#CC + hydrogen chloride, Cl → CC#CCl + C=C(C)COC(C)=N
Broken: C-C in C=C(C)COC(=N)CC#CC 497.0, Cl-H in hydrogen chloride, Cl 431.1
Formed: C-Cl in CC#CCl 458.8, C-H in C=C(C)COC(C)=N 402.7
ΔH = 928.1 - 861.5 = 66.6 kJ/mol